## Vibrations, calculated (gas phase, harmonic)

### C=C[C@H](CF)C[C@@H](C=C)c1ccc([N+](=O)[O-])cc1, C14H16FNO2

Harmonic vibrations (cm^-1): 24, 30, 35, 58, 66, 75, 88, 109, 133, 151, 203, 212, 248, 267, 308, 334, 344, 382, 404, 417, 470, 479, 526, 529, 553, 632, 644, 680, 698, 715, 767, 794, 850, 859, 870, 873, 926, 940, 950, 958, 981, 985, 996, 1015, 1023, 1034, 1047, 1063, 1109, 1114, 1134, 1136, 1146, 1174, 1200, 1224, 1230, 1268, 1284, 1307, 1320, 1323, 1328, 1342, 1353, 1376, 1387, 1391, 1422, 1448, 1463, 1465, 1495, 1518, 1534, 1584, 1647, 1655, 1689, 1692, 3031, 3044, 3051, 3053, 3091, 3112, 3128, 3139, 3143, 3147, 3187, 3188, 3234, 3234, 3236, 3237
Zero-point energy: 722 kJ/mol
Entropy at 298.15 K (vibrations below 60 cm^-1 counted as 60): 573.3 J/(mol K)
Rotational constants (GHz): 0.551, 0.233, 0.211

### C=C[C@H](CF)C[C@H](C=C)c1ccccc1, C14H17F

Harmonic vibrations (cm^-1): 18, 31, 63, 66, 76, 80, 122, 160, 194, 207, 267, 302, 306, 336, 373, 409, 444, 463, 528, 540, 608, 628, 676, 698, 711, 771, 832, 857, 871, 879, 925, 934, 946, 955, 979, 986, 1004, 1018, 1019, 1024, 1045, 1051, 1063, 1095, 1101, 1132, 1141, 1172, 1188, 1201, 1223, 1251, 1262, 1287, 1306, 1319, 1322, 1331, 1343, 1357, 1374, 1396, 1421, 1459, 1464, 1488, 1492, 1518, 1532, 1632, 1652, 1688, 1693, 3024, 3043, 3045, 3056, 3090, 3111, 3127, 3134, 3143, 3145, 3169, 3174, 3186, 3194, 3207, 3234, 3237
Zero-point energy: 716 kJ/mol
Entropy at 298.15 K (vibrations below 60 cm^-1 counted as 60): 522.2 J/(mol K)
Rotational constants (GHz): 0.921, 0.324, 0.290

### C=C[C@H](CF)C[C@H](C=C)c1cccs1, C12H15FS

Harmonic vibrations (cm^-1): 33, 41, 52, 64, 73, 81, 130, 162, 180, 243, 263, 280, 331, 355, 377, 425, 466, 530, 590, 611, 636, 655, 706, 712, 727, 763, 827, 841, 868, 913, 930, 936, 941, 948, 951, 996, 1013, 1024, 1040, 1059, 1097, 1098, 1131, 1150, 1173, 1205, 1213, 1256, 1271, 1286, 1311, 1321, 1323, 1332, 1368, 1384, 1399, 1416, 1460, 1466, 1482, 1490, 1525, 1578, 1691, 1692, 3033, 3035, 3049, 3065, 3091, 3118, 3139, 3139, 3148, 3153, 3201, 3223, 3234, 3237, 3256
Zero-point energy: 628 kJ/mol
Entropy at 298.15 K (vibrations below 60 cm^-1 counted as 60): 516.5 J/(mol K)
Rotational constants (GHz): 0.715, 0.444, 0.362

### C=C[C@H](CF)C[C@@H](C=C)c1cccs1, C12H15FS

Harmonic vibrations (cm^-1): 21, 29, 55, 67, 74, 94, 124, 171, 181, 209, 265, 294, 319, 356, 386, 428, 471, 522, 531, 589, 596, 679, 684, 704, 755, 764, 839, 863, 868, 914, 925, 935, 945, 949, 980, 1015, 1022, 1042, 1050, 1066, 1093, 1108, 1123, 1141, 1150, 1189, 1229, 1265, 1269, 1292, 1318, 1320, 1323, 1345, 1371, 1389, 1401, 1422, 1460, 1465, 1476, 1494, 1518, 1572, 1689, 1692, 3027, 3043, 3045, 3053, 3089, 3110, 3126, 3139, 3145, 3148, 3203, 3222, 3235, 3237, 3256
Zero-point energy: 628 kJ/mol
Entropy at 298.15 K (vibrations below 60 cm^-1 counted as 60): 516.1 J/(mol K)
Rotational constants (GHz): 0.683, 0.432, 0.391

### C=C[C@H](CN)C[C@@H](C=C)C(C)=O, C10H17NO

Harmonic vibrations (cm^-1): 34, 50, 70, 80, 95, 104, 147, 151, 194, 218, 240, 252, 304, 351, 359, 442, 464, 483, 497, 579, 603, 656, 690, 778, 838, 877, 929, 939, 945, 945, 956, 1005, 1018, 1020, 1031, 1034, 1056, 1084, 1107, 1140, 1173, 1184, 1238, 1264, 1294, 1297, 1321, 1329, 1333, 1347, 1370, 1396, 1397, 1419, 1454, 1466, 1476, 1483, 1507, 1515, 1661, 1684, 1693, 1761, 3002, 3006, 3031, 3041, 3054, 3062, 3094, 3113, 3124, 3144, 3146, 3157, 3163, 3236, 3242, 3504, 3590
Zero-point energy: 667 kJ/mol
Entropy at 298.15 K (vibrations below 60 cm^-1 counted as 60): 501.6 J/(mol K)
Rotational constants (GHz): 0.999, 0.643, 0.591

### C=C[C@H](CN)C[C@@H](C=C)C(C)C, C11H21N

Harmonic vibrations (cm^-1): 19, 54, 66, 71, 85, 113, 137, 210, 226, 245, 250, 253, 269, 281, 298, 338, 368, 405, 444, 492, 522, 556, 690, 704, 792, 834, 857, 886, 918, 931, 937, 938, 958, 973, 1002, 1024, 1031, 1036, 1050, 1073, 1092, 1104, 1135, 1171, 1175, 1211, 1230, 1258, 1283, 1309, 1317, 1323, 1329, 1344, 1371, 1379, 1383, 1386, 1407, 1412, 1423, 1464, 1466, 1488, 1495, 1496, 1501, 1513, 1518, 1669, 1688, 1690, 3010, 3014, 3021, 3029, 3031, 3034, 3036, 3067, 3096, 3105, 3106, 3111, 3117, 3122, 3131, 3140, 3141, 3228, 3231, 3494, 3576
Zero-point energy: 791 kJ/mol
Entropy at 298.15 K (vibrations below 60 cm^-1 counted as 60): 513.5 J/(mol K)
Rotational constants (GHz): 1.363, 0.484, 0.430